Distorted molecules: computed forces (eV/Å, ±0.009) and positions (Å); atoms in the order of the SMILES, hydrogens last

# C[S@](=O)[C@H]1CCC=C[C@@H]1CC#N

Energy above the relaxed shape: 1.576 eV

atom,Fx (eV/Å),Fy (eV/Å),Fz (eV/Å),x (Å),y (Å),z (Å)
C1,1.284,-0.078,-0.426,-0.080,-3.085,0.465
S2,1.280,0.732,1.228,-0.394,-1.954,-0.918
O3,-0.039,-0.215,-0.661,0.755,-2.147,-1.832
C4,-5.520,0.410,0.323,0.084,-0.372,0.007
C5,-1.924,2.870,3.089,1.503,-0.287,0.330
C6,1.671,-3.808,0.744,1.668,1.107,1.132
C7,-0.914,-0.578,-0.664,1.079,2.214,0.465
C8,-2.359,1.263,-1.714,0.161,2.113,-0.459
C9,3.580,-4.010,-0.689,-0.459,0.869,-0.926
C10,-1.837,-2.791,1.112,-1.920,0.852,-1.170
C11,-0.194,0.623,0.063,-2.649,0.974,0.127
N12,0.328,-0.290,-0.651,-3.173,1.147,1.151
H13,-1.127,0.222,0.822,-0.710,-2.878,1.283
H14,0.054,-0.018,0.070,-0.253,-4.085,0.076
H15,-0.651,-0.066,-0.750,0.961,-2.990,0.855
H16,1.866,-0.045,-1.584,-0.673,-0.375,0.940
H17,2.068,-0.169,-2.566,2.019,-0.214,-0.535
H18,0.856,-1.030,0.561,1.762,-1.072,0.976
H19,0.244,0.543,-0.139,2.746,1.177,1.259
H20,-0.345,0.067,-0.231,1.332,0.975,2.169
H21,1.033,2.919,0.908,1.295,3.147,0.783
H22,0.780,-0.384,0.714,-0.320,2.995,-0.950
H23,-0.579,0.762,0.604,0.032,0.544,-1.902
H24,-0.576,0.592,-0.736,-2.176,1.666,-1.797
H25,1.022,2.480,0.574,-2.302,-0.199,-1.605

# O[C@@H](Cc1ccco1)[C@H](O)F

Energy above the relaxed shape: 0.381 eV

atom,Fx (eV/Å),Fy (eV/Å),Fz (eV/Å),x (Å),y (Å),z (Å)
O1,-1.618,-0.508,-0.609,0.248,-2.669,-1.048
C2,-0.613,0.533,-0.253,0.371,-1.438,-0.383
C3,-0.754,0.460,2.939,-0.178,-0.279,-1.249
C4,-1.220,0.038,0.124,0.007,1.043,-0.539
C5,-1.365,-0.171,-0.492,-0.842,1.952,0.039
C6,2.281,-3.298,-1.666,-0.051,3.021,0.573
C7,-3.324,-0.099,-0.041,1.262,2.636,0.318
O8,1.928,0.176,0.001,1.256,1.453,-0.349
C9,0.873,-0.132,-0.477,-0.318,-1.572,0.969
O10,-0.343,-0.072,0.342,0.186,-2.651,1.644
F11,-0.569,-0.342,0.020,-1.667,-1.688,0.722
H12,1.386,-0.088,0.169,-0.722,-2.759,-1.242
H13,0.631,0.239,0.091,1.419,-1.316,-0.200
H14,0.771,-0.030,-1.735,0.310,-0.281,-2.165
H15,0.087,-0.132,-0.291,-1.256,-0.406,-1.350
H16,1.093,0.027,0.113,-1.950,1.893,0.010
H17,-0.843,2.273,1.307,-0.363,3.849,1.063
H18,1.547,0.489,0.208,2.167,3.090,0.528
H19,0.057,0.714,0.457,-0.188,-0.720,1.592
H20,-0.006,-0.076,-0.207,0.329,-3.359,1.011

# C1=CN(c2cccs2)C=CN1

Energy above the relaxed shape: 2.402 eV

atom,Fx (eV/Å),Fy (eV/Å),Fz (eV/Å),x (Å),y (Å),z (Å)
C1,1.827,-3.448,6.031,-0.861,-2.099,1.453
C2,3.764,3.594,-0.555,-1.027,-1.370,0.434
N3,-9.257,1.275,-4.005,0.025,-0.376,0.155
C4,2.905,1.114,0.848,-0.277,0.705,-0.706
C5,1.243,-3.669,2.404,0.581,1.807,-1.065
C6,3.258,3.484,-0.812,-0.011,2.601,-2.004
C7,-5.081,2.124,-3.712,-1.238,2.261,-2.288
S8,-2.147,-1.798,0.268,-1.738,0.916,-1.473
C9,11.192,1.224,1.346,1.137,-0.604,0.663
C10,-1.372,-0.887,0.960,1.403,-1.320,1.754
N11,-2.299,1.985,-3.312,0.277,-1.897,2.438
H12,0.382,0.612,-0.177,-1.529,-2.940,1.700
H13,-2.884,-0.322,-2.938,-1.754,-1.548,-0.212
H14,-1.051,0.310,-0.454,1.626,1.833,-0.685
H15,-0.657,-0.960,0.381,0.510,3.494,-2.430
H16,2.095,-1.504,1.872,-2.022,2.822,-3.007
H17,-2.725,-1.650,1.413,2.121,-0.052,0.126
H18,0.574,0.206,-0.407,2.334,-1.527,2.235
H19,0.235,-1.693,0.850,0.472,-2.639,3.028

# FCCCCc1ccccc1

Energy above the relaxed shape: 0.663 eV

atom,Fx (eV/Å),Fy (eV/Å),Fz (eV/Å),x (Å),y (Å),z (Å)
F1,-7.880,2.586,4.481,-1.377,3.309,2.018
C2,6.210,-1.970,-3.436,-0.354,2.969,1.433
C3,0.561,-0.279,-0.396,-0.640,1.796,0.531
C4,0.018,0.046,-0.024,-1.112,0.566,1.292
C5,-0.011,-0.037,0.004,-1.431,-0.611,0.368
C6,-0.018,0.010,0.040,-0.226,-1.101,-0.389
C7,0.001,-0.015,-0.023,-0.059,-0.822,-1.744
C8,0.011,-0.004,0.005,1.077,-1.246,-2.428
C9,-0.017,0.010,0.002,2.066,-1.959,-1.761
C10,-0.029,0.018,-0.016,1.911,-2.246,-0.408
C11,0.027,-0.010,-0.014,0.774,-1.819,0.269
H12,0.625,-0.219,-0.225,0.383,2.715,2.197
H13,0.592,-0.064,-0.393,-0.003,3.833,0.871
H14,-0.027,0.029,0.006,-1.394,2.092,-0.203
H15,-0.052,-0.087,-0.052,0.274,1.569,-0.024
H16,-0.033,-0.028,0.023,-2.001,0.821,1.870
H17,0.006,0.006,0.002,-0.342,0.265,2.007
H18,-0.007,0.002,-0.002,-2.205,-0.311,-0.341
H19,0.012,0.011,-0.004,-1.844,-1.430,0.961
H20,0.007,0.006,0.004,-0.828,-0.270,-2.269
H21,-0.003,-0.001,0.001,1.187,-1.021,-3.479
H22,0.003,-0.001,0.000,2.948,-2.292,-2.290
H23,0.016,-0.014,0.015,2.672,-2.805,0.117
H24,-0.010,0.004,-0.002,0.660,-2.050,1.321

# O=C(O)N(B(O)O)c1ccncc1

Energy above the relaxed shape: 6.362 eV

atom,Fx (eV/Å),Fy (eV/Å),Fz (eV/Å),x (Å),y (Å),z (Å)
O1,1.356,0.776,0.367,-2.572,-1.582,0.949
C2,-4.770,-1.772,-8.511,-1.513,-0.926,1.043
O3,1.108,-0.432,8.919,-0.961,-0.648,2.073
N4,-3.166,-2.698,5.733,-0.897,-0.364,-0.180
B5,1.748,1.979,-5.221,-1.424,-0.674,-1.391
O6,-2.934,-1.408,1.138,-2.488,-1.365,-1.655
O7,1.052,-0.108,6.212,-0.658,-0.054,-2.449
C8,9.853,5.215,2.783,0.279,0.144,0.031
C9,-10.557,4.338,-3.924,1.609,-0.603,0.734
C10,8.307,8.624,0.142,2.652,0.027,0.684
N11,-1.840,-3.958,1.236,2.873,1.596,0.396
C12,6.961,-1.743,0.533,1.692,2.209,0.176
C13,-10.325,-3.480,-1.239,0.606,1.557,-0.101
H14,2.291,1.979,-2.536,-1.573,-1.164,2.826
H15,0.994,0.054,-1.451,-2.978,-1.564,-0.788
H16,-2.255,-1.092,-5.036,-1.017,-0.224,-3.232
H17,-0.808,-7.812,1.090,1.415,-1.519,0.746
H18,0.832,-0.389,-0.092,3.570,-0.346,1.062
H19,-0.425,3.274,-0.335,1.918,3.168,-0.059
H20,2.579,-1.350,0.191,-0.405,2.188,-0.336

# FC(F)(F)[C@H]1OCOO1

Energy above the relaxed shape: 2.798 eV

atom,Fx (eV/Å),Fy (eV/Å),Fz (eV/Å),x (Å),y (Å),z (Å)
F1,0.532,1.079,-0.343,1.897,0.512,-0.200
C2,-3.409,1.351,5.425,1.034,0.957,0.619
F3,1.460,-4.673,-0.716,0.707,2.494,0.625
F4,0.841,0.911,-2.258,1.423,0.733,1.978
C5,2.774,4.148,-4.462,-0.354,0.144,0.733
O6,0.685,-2.848,2.406,-0.872,0.550,-0.685
C7,-3.338,-2.498,-5.501,-0.830,-0.763,-1.134
O8,-1.337,1.934,-0.769,0.198,-1.572,-0.549
O9,-0.300,-0.862,3.079,-0.177,-1.182,0.759
H10,-0.927,-0.328,1.043,-0.901,0.636,1.486
H11,0.124,0.498,1.433,-0.640,-0.829,-2.259
H12,2.894,1.286,0.664,-1.945,-1.320,-1.077